**Tautomers (computed, isolated molecules, 298.15 K, ±0.03 eV)**

tautomer A: tautomer B | ΔH (A to B) (eV) | ΔG (A to B) (eV)
COC(O)=C1C=C(Cc2ccccc2)N=N1: COC(=O)c1cc(Cc2ccccc2)[nH]n1 | -1.293 | -1.303
COC(=O)c1cc(Cc2ccccc2)n[nH]1: COC(=O)c1cc(Cc2ccccc2)[nH]n1 | 0.091 | 0.087
COC(=O)C1C=C(Cc2ccccc2)N=N1: COC(=O)c1cc(Cc2ccccc2)[nH]n1 | -1.258 | -1.245
OC=CCCB(O)O: O=CCCCB(O)O | -0.464 | -0.417
C=CCC#COC(=C)O: C=CCC#COC(C)=O | -1.109 | -1.130